**Isomers (calculated, gas phase, 298.15 K)**

C9H14O4 (±1 kJ/mol):

isomer,enthalpy above the lowest of these (kJ/mol)
O=C(O)C[C@H]1CC[C@@H](CCO)C1=O,9.7
O=C(O)C[C@H]1CC[C@H](CCO)C1=O,0.0

C9H11NO (±0.9 kJ/mol):

isomer,enthalpy above the lowest of these (kJ/mol)
CC(=O)[C@H]1C[C@@H]1/C=C\CC#N,5.2
CC(=O)[C@H]1C[C@H]1/C=C/CC#N,7.6
CC(=O)[C@H]1C[C@H]1/C=C\CC#N,9.3
CC(=O)[C@H]1C[C@@H]1/C=C/CC#N,0.0

C15H24NO6PS (±1.4 kJ/mol):

isomer,enthalpy above the lowest of these (kJ/mol)
CP(C)[C@H]1[C@@H]2COCC[C@H]2[C@@H]1[C@@](O)(OCc1ncco1)S(C)(=O)=O,30.7
CP(C)[C@H]1[C@H]2COCC[C@@H]2[C@@H]1[C@@](O)(OCc1ncco1)S(C)(=O)=O,50.4
CP(C)[C@H]1[C@H]2COCC[C@H]2[C@@H]1[C@](O)(OCc1ncco1)S(C)(=O)=O,0.0
CP(C)[C@H]1[C@@H]2COCC[C@H]2[C@H]1[C@@](O)(OCc1ncco1)S(C)(=O)=O,49.8

C9H16 (±1.7 kJ/mol):

isomer,enthalpy above the lowest of these (kJ/mol)
C=CCC[C@H](C=C)CC,35.0
C#CC(C)(C)CC(C)C,70.2
C=C(/C=C/C(C)C)CC,0.0
C#CCC(C)(C)C(C)C,67.5

C13H16O2 (±3 kJ/mol):

isomer,enthalpy above the lowest of these (kJ/mol)
C=C(CO/C=C\OC)c1ccc(C)cc1,48.4
C=C(CC)CO/C=C\Oc1ccccc1,44.1
C=C(CCO)CO/C=C\c1ccccc1,0.0

C13H18N2 (±1 kJ/mol):

isomer,enthalpy above the lowest of these (kJ/mol)
c1ccc2c(c1)C[C@H]1NCCC[C@@H]1CN2,0.0
c1ccc2c(c1)C[C@H]1NCCC[C@H]1CN2,11.3